Computed bonds broken and formed (gas phase, 298.15 K, bond dissociation enthalpies in kcal/mol, ±0.5 kcal/mol):

CC(C)c1cnno1 + hydrogen, [H][H] -> methane, C + CCc1cnno1: ΔH -11.2 kcal/mol
  broken: C-C in CC(C)c1cnno1 76.8, H-H in hydrogen, [H][H] 104.1
  formed: C-H in methane, C 104.7, C-H in CCc1cnno1 87.4